Calculated proton affinities (gas phase, 298.15 K, from a machine-learned potential, ±0.02 eV)

**CSCNc1cccc(F)c1**

{"ion_formed": "CSC[NH2+]c1cccc(F)c1", "atom": "N", "proton_affinity_ev": 9.284}
{"ion_formed": "C[SH+]CNc1cccc(F)c1", "atom": "S", "proton_affinity_ev": 8.866}

**CSCNc1cccc(N)c1**

{"ion_formed": "CSC[NH2+]c1cccc(N)c1", "atom": "N", "proton_affinity_ev": 9.609}
{"ion_formed": "CSCNc1cccc([NH3+])c1", "atom": "N", "proton_affinity_ev": 9.393}

**CSCNc1cccc(NC(C)=O)c1**

{"ion_formed": "CSCNc1cccc(NC(C)=[OH+])c1", "atom": "O", "proton_affinity_ev": 9.700}
{"ion_formed": "CSC[NH2+]c1cccc(NC(C)=O)c1", "atom": "N", "proton_affinity_ev": 9.528}

**CSCNc1cccc(O)c1**

{"ion_formed": "CSC[NH2+]c1cccc(O)c1", "atom": "N", "proton_affinity_ev": 9.374}
{"ion_formed": "CSCNc1cccc([OH2+])c1", "atom": "O", "proton_affinity_ev": 8.006}

**CSCNc1cccc(OC(C)=O)c1**

{"ion_formed": "CSC[NH2+]c1cccc(OC(C)=O)c1", "atom": "N", "proton_affinity_ev": 9.506}
{"ion_formed": "CSCNc1cccc(OC(C)=[OH+])c1", "atom": "O", "proton_affinity_ev": 9.079}
{"ion_formed": "CSCNc1cccc([OH+]C(C)=O)c1", "atom": "O", "proton_affinity_ev": 8.155}

**CSCNc1cccc(S(C)(=O)=O)c1**

{"ion_formed": "CSC[NH2+]c1cccc(S(C)(=O)=O)c1", "atom": "N", "proton_affinity_ev": 9.174}
{"ion_formed": "CSCNc1cccc(S(C)(=O)=[OH+])c1", "atom": "O", "proton_affinity_ev": 8.836}